# Isomers of C8H13F2NO, calculated (isolated molecules, 298.15 K, from a machine-learned potential, ±0.01 eV)

isomer: enthalpy above the lowest of these (eV)
FC(F)[C@H]1CC[C@H]2CNO[C@@H]2C1: 0.203
FC(F)[C@H]1CC[C@@H]2CNO[C@H]2C1: 0.127
FC(F)[C@H]1CC[C@H]2CNO[C@H]2C1: 0.081
FC(F)[C@H]1CC[C@@H]2CNO[C@@H]2C1: 0.000